**Computed conformers (isolated molecules, atoms numbered as in the SMILES, hydrogens last, ±0.1 kcal/mol)**

**C[Si](C)(CCCc1nccnn1)[C@H](S)S[C@@H]1C[C@H]1C=O**

conformer	shape	relative energy (kcal/mol)
1	C1-Si2-C4-C5 -61°; Si2-C4-C5-C6 -169°; C4-C5-C6-C7 63°; C5-C6-C7-N8 -115°; C1-Si2-C13-S14 -59°	0.00
2	C1-Si2-C4-C5 43°; Si2-C4-C5-C6 -158°; C4-C5-C6-C7 70°; C5-C6-C7-N8 -172°; C1-Si2-C13-S14 171°	0.16
3	C1-Si2-C4-C5 -75°; Si2-C4-C5-C6 175°; C4-C5-C6-C7 -64°; C5-C6-C7-N8 108°; C1-Si2-C13-S14 -64°	2.59
4	C1-Si2-C4-C5 59°; Si2-C4-C5-C6 78°; C4-C5-C6-C7 57°; C5-C6-C7-N8 -109°; C1-Si2-C13-S14 82°	3.36
5	C1-Si2-C4-C5 -69°; Si2-C4-C5-C6 71°; C4-C5-C6-C7 66°; C5-C6-C7-N8 -101°; C1-Si2-C13-S14 -58°	4.13

**Nc1cc2ccc(CO)cc2o1**

conformer	shape	relative energy (kcal/mol)
1	H13-N1-C2-C3 -152°; C6-C7-C8-O9 -59°; C7-C8-O9-H20 -50°	0.00
2	H13-N1-C2-C3 -23°; C6-C7-C8-O9 146°; C7-C8-O9-H20 170°	1.13
3	H13-N1-C2-C3 -153°; C6-C7-C8-O9 59°; C7-C8-O9-H20 -172°	1.44

**C=CC[C@H]1O[C@H]1C(=O)O**

conformer	shape	relative energy (kcal/mol)
1	C1-C2-C3-C4 -114°; C2-C3-C4-O5 -156°; O5-C6-C7-O8 177°; C6-C7-O9-H17 -2°; hydrogen bond O9-H···O5 2.03 Å	0.00
2	C1-C2-C3-C4 117°; C2-C3-C4-O5 -154°; O5-C6-C7-O8 17°; C6-C7-O9-H17 -178°	0.39
3	C1-C2-C3-C4 -112°; C2-C3-C4-O5 -156°; O5-C6-C7-O8 16°; C6-C7-O9-H17 -179°	0.44
4	C1-C2-C3-C4 -120°; C2-C3-C4-O5 74°; O5-C6-C7-O8 179°; C6-C7-O9-H17 -2°; hydrogen bond O9-H···O5 2.01 Å	0.49

**F[C@H]1CCS[C@H]1/N=C/[C@@]12CC[C@H](Cl)[C@@H]1NCO2**

conformer	shape	relative energy (kcal/mol)
1	S5-C6-N7-C8 6°; N7-C8-C9-C10 -90°	0.00
2	S5-C6-N7-C8 -114°; N7-C8-C9-C10 -87°	0.47
3	S5-C6-N7-C8 -120°; N7-C8-C9-C10 -91°	0.50
4	S5-C6-N7-C8 7°; N7-C8-C9-C10 -27°	1.29
5	S5-C6-N7-C8 -108°; N7-C8-C9-C10 -90°	2.28